Conformers, calculated (isolated molecules, atoms numbered as in the SMILES, hydrogens last, from a machine-learned potential, ±0.4 kJ/mol):

CC#CCC(=O)SCc1ccc(Cl)cc1:

conformer	shape	relative energy (kJ/mol)
1	C3-C4-C5-O6 176°; C4-C5-S7-C8 -177°; C5-S7-C8-C9 88°; S7-C8-C9-C10 -95°	0.00
2	C3-C4-C5-O6 93°; C4-C5-S7-C8 174°; C5-S7-C8-C9 -84°; S7-C8-C9-C10 98°	4.31
3	C3-C4-C5-O6 90°; C4-C5-S7-C8 157°; C5-S7-C8-C9 -75°; S7-C8-C9-C10 -74°	5.52
4	C3-C4-C5-O6 97°; C4-C5-S7-C8 177°; C5-S7-C8-C9 -177°; S7-C8-C9-C10 -93°	9.37
5	C3-C4-C5-O6 -87°; C4-C5-S7-C8 -177°; C5-S7-C8-C9 178°; S7-C8-C9-C10 -84°	9.44

CC#CCC(=O)SCc1ccco1:

conformer	shape	relative energy (kJ/mol)
1	C3-C4-C5-O6 92°; C4-C5-S7-C8 174°; C5-S7-C8-C9 -80°; S7-C8-C9-C10 96°	0.00
2	C3-C4-C5-O6 37°; C4-C5-S7-C8 -174°; C5-S7-C8-C9 81°; S7-C8-C9-C10 -96°	0.38
3	C3-C4-C5-O6 -89°; C4-C5-S7-C8 180°; C5-S7-C8-C9 -82°; S7-C8-C9-C10 96°	0.62
4	C3-C4-C5-O6 89°; C4-C5-S7-C8 177°; C5-S7-C8-C9 179°; S7-C8-C9-C10 105°	5.84
5	C3-C4-C5-O6 -2°; C4-C5-S7-C8 180°; C5-S7-C8-C9 177°; S7-C8-C9-C10 106°	6.47